**Conformers, computed (gas phase, atoms numbered as in the SMILES, hydrogens last, ±0.4 kJ/mol)**

O=C(O)[C@@H](CC1CC1)c1ccc(C(F)(F)F)cc1

{"conformer": "1", "shape": "O1-C2-O3-H19 -1°; O1-C2-C4-C5 -32°; C2-C4-C5-C6 -65°; C4-C5-C6-C7 -152°; C2-C4-C9-C10 122°", "relative_energy_kj_per_mol": 0.0}
{"conformer": "2", "shape": "O1-C2-O3-H19 -1°; O1-C2-C4-C5 -46°; C2-C4-C5-C6 -69°; C4-C5-C6-C7 155°; C2-C4-C9-C10 120°", "relative_energy_kj_per_mol": 0.1}
{"conformer": "3", "shape": "O1-C2-O3-H19 -1°; O1-C2-C4-C5 -33°; C2-C4-C5-C6 -177°; C4-C5-C6-C7 152°; C2-C4-C9-C10 124°", "relative_energy_kj_per_mol": 0.2}
{"conformer": "4", "shape": "O1-C2-O3-H19 -1°; O1-C2-C4-C5 -34°; C2-C4-C5-C6 -178°; C4-C5-C6-C7 79°; C2-C4-C9-C10 123°", "relative_energy_kj_per_mol": 0.2}
{"conformer": "5", "shape": "O1-C2-O3-H19 -1°; O1-C2-C4-C5 -33°; C2-C4-C5-C6 -174°; C4-C5-C6-C7 -158°; C2-C4-C9-C10 127°", "relative_energy_kj_per_mol": 1.0}

C1CC[C@@H]2CCSC[C@@]23CCCC[C@H]3SC1

{"conformer": "1", "shape": "C3 on C4 axial; C10 on C9 axial; C14 on C9 equatorial; C8 on C9 axial; C4 on C9 equatorial; S15 on C14 axial", "relative_energy_kj_per_mol": 0.0}
{"conformer": "2", "shape": "differs in other angles", "relative_energy_kj_per_mol": 26.7}
{"conformer": "3", "shape": "differs in other angles", "relative_energy_kj_per_mol": 31.6}